Calculated reaction energies (gas phase, 298.15 K, from a machine-learned potential, ±3 kJ/mol)

reaction: type | ΔH (kJ/mol) | ΔG (kJ/mol) | log10 K
- CCC(C)NC(=O)c1ccccc1 + ClCl = CCC(C)NC(=O)c1ccccc1Cl + Cl: chlorination of the aromatic ring | -114.4 | -110.8 | 19.4
- CCC(C)NC(=O)c1ccccc1 + C = CCC + CCNC(=O)c1ccccc1: exchange of groups with methane | 23.8 | 15.2 | -2.7
- CCC(C)NC(=O)c1ccccc1 + O[N+](=O)[O-] = CCC(C)NC(=O)c1ccc([N+](=O)[O-])cc1 + O: nitration of the aromatic ring with nitric acid | -124.3 | -117.7 | 20.6
- CCC(C)NC(=O)c1ccccc1 + ClCl = CCC(C)(Cl)NC(=O)c1ccccc1 + Cl: chlorination of a saturated carbon | -130.4 | -125.2 | 21.9
- CCC(C=O)NC(=O)c1ccccc1 + CO = CCC(NC(=O)c1ccccc1)C(O)OC: addition of methanol to the carbonyl group | -56.6 | -0.7 | 0.1
- CCC(C=O)NC(=O)c1ccccc1 + O[N+](=O)[O-] = CCC(C=O)NC(=O)c1ccccc1[N+](=O)[O-] + O: nitration of the aromatic ring with nitric acid | -104.1 | -96.3 | 16.9
- CCC(C=O)NC(=O)c1ccccc1 + ClCl = CC(Cl)C(C=O)NC(=O)c1ccccc1 + Cl: chlorination of a saturated carbon | -127.2 | -122.3 | 21.4
- CCC(C=O)NC(=O)c1ccccc1 + C#N = CCC(NC(=O)c1ccccc1)C(O)C#N: addition of hydrogen cyanide to the carbonyl group | -62.2 | -13.2 | 2.3
- CCC(CC)NC(=O)c1ccccc1 + ClCl = CCC(NC(=O)c1ccccc1)C(C)Cl + Cl: chlorination of a saturated carbon | -138.4 | -133.1 | 23.3
- CCC(CC)NC(=O)c1ccccc1 + O = CCC(N)CC + O=C(O)c1ccccc1: hydrolysis of the C(=O)-N bond | 22.7 | 16.7 | -2.9
- CCC(CC)NC(=O)c1ccccc1 + O[N+](=O)[O-] = CCC(CC)NC(=O)c1ccc([N+](=O)[O-])cc1 + O: nitration of the aromatic ring with nitric acid | -127.3 | -120.5 | 21.1
- CCC(CC)NC(=O)c1ccccc1 + O[N+](=O)[O-] = CCC(CC)NC(=O)c1cccc([N+](=O)[O-])c1 + O: nitration of the aromatic ring with nitric acid | -127.0 | -120.1 | 21.0
- CCC(CN)NC(=O)c1ccccc1 + C = CC + CC(CN)NC(=O)c1ccccc1: exchange of groups with methane | 9.9 | 6.1 | -1.1
- CCC(CN)NC(=O)c1ccccc1 + ClCl = NCC(CCCl)NC(=O)c1ccccc1 + Cl: chlorination of a saturated carbon | -118.7 | -114.6 | 20.1
- CCC(CN)NC(=O)c1ccccc1 + O[N+](=O)[O-] = CCC(CN)NC(=O)c1ccc([N+](=O)[O-])cc1 + O: nitration of the aromatic ring with nitric acid | -118.8 | -113.8 | 19.9
- CCC(CN)NC(=O)c1ccccc1 + O = CCC(N)CN + O=C(O)c1ccccc1: hydrolysis of the C(=O)-N bond | 27.8 | 20.4 | -3.6
- CCC(Cl)NC(=O)c1ccccc1 + O[N+](=O)[O-] = CCC(Cl)NC(=O)c1ccccc1[N+](=O)[O-] + O: nitration of the aromatic ring with nitric acid | -104.4 | -97.4 | 17.1
- CCC(Cl)NC(=O)c1ccccc1 + ClCl = CCC(Cl)NC(=O)c1ccccc1Cl + Cl: chlorination of the aromatic ring | -108.6 | -105.0 | 18.4
- CCC(Cl)NC(=O)c1ccccc1 + C = CCC(Cl)NC=O + Cc1ccccc1: exchange of groups with methane | 37.0 | 23.8 | -4.2
- CCC(Cl)NC(=O)c1ccccc1 + ClCl = O=C(NC(Cl)CCCl)c1ccccc1 + Cl: chlorination of a saturated carbon | -119.9 | -115.3 | 20.2
- CCC(F)NC(=O)c1ccccc1 + O[N+](=O)[O-] = CCC(F)NC(=O)c1ccc([N+](=O)[O-])cc1 + O: nitration of the aromatic ring with nitric acid | -122.0 | -116.3 | 20.4
- CCC(F)NC(=O)c1ccccc1 + ClCl = O=C(NC(F)CCCl)c1ccccc1 + Cl: chlorination of a saturated carbon | -119.4 | -115.4 | 20.2
- CCC(F)NC(=O)c1ccccc1 + ClCl = CCC(F)NC(=O)c1cccc(Cl)c1 + Cl: chlorination of the aromatic ring | -119.8 | -117.6 | 20.6
- CCC(F)NC(=O)c1ccccc1 + C = CCC(F)NC=O + Cc1ccccc1: exchange of groups with methane | 36.7 | 22.9 | -4.0